Conformers (computed, gas phase, atoms numbered as in the SMILES, hydrogens last, from a machine-learned potential, ±0.1 kcal/mol):

**CC[C@@H]1C[C@@H](S(C)(=O)=O)OC1=O**

| conformer | shape | relative energy (kcal/mol) |
| --- | --- | --- |
| 1 | C1-C2-C3-C4 -66°; C4-C5-S6-C7 171° | 0.00 |
| 2 | C1-C2-C3-C4 59°; C4-C5-S6-C7 170° | 0.45 |
| 3 | C1-C2-C3-C4 -169°; C4-C5-S6-C7 171° | 0.69 |
| 4 | C1-C2-C3-C4 -73°; C4-C5-S6-C7 171° | 2.61 |

**CC[C@@H]1C[C@H](S(C)(=O)=O)OC1=O**

| conformer | shape | relative energy (kcal/mol) |
| --- | --- | --- |
| 1 | C1-C2-C3-C4 -66°; C4-C5-S6-C7 -170° | 0.00 |
| 2 | C1-C2-C3-C4 59°; C4-C5-S6-C7 -170° | 0.28 |
| 3 | C1-C2-C3-C4 -169°; C4-C5-S6-C7 -170° | 0.69 |
| 4 | C1-C2-C3-C4 -66°; C4-C5-S6-C7 -72° | 2.09 |
| 5 | C1-C2-C3-C4 57°; C4-C5-S6-C7 -73° | 2.33 |

**CC[C@@H]1C[C@H](S)OC1=O**

| conformer | shape | relative energy (kcal/mol) |
| --- | --- | --- |
| 1 | C1-C2-C3-C4 -65°; C4-C5-S6-H19 171° | 0.00 |
| 2 | C1-C2-C3-C4 58°; C4-C5-S6-H19 171° | 0.39 |
| 3 | C1-C2-C3-C4 -70°; C4-C5-S6-H19 -178° | 0.49 |
| 4 | C1-C2-C3-C4 -168°; C4-C5-S6-H19 171° | 0.62 |
| 5 | C1-C2-C3-C4 -176°; C4-C5-S6-H19 -179° | 0.74 |